Calculated geometry (isolated molecules, Å, at the energy minimum):

31
C12H16N2O
H 1.757 -3.110 1.349
H -2.451 -1.686 3.207
H 2.662 -1.589 1.201
H -1.637 2.667 -1.247
H 1.804 0.463 2.206
C 0.965 1.938 -1.826
C 0.012 -0.301 -1.266
C 0.877 -0.056 2.411
C -0.285 1.072 -1.792
H 1.390 2.048 -0.830
H -0.950 1.813 0.142
H -1.145 1.887 -3.597
O 1.161 -2.949 -1.085
C -1.495 -1.237 2.970
H -0.138 0.461 -3.873
C -0.126 0.568 3.144
H -0.834 -0.997 -1.248
H 0.022 1.572 3.523
C 1.684 -2.057 1.087
C 1.293 -1.979 -0.378
C 0.668 -1.347 1.940
C -0.555 -1.945 2.233
N -1.302 0.003 3.427
C -0.867 0.911 -3.199
H 0.714 2.927 -2.210
H -1.758 0.282 -3.189
H 1.727 1.498 -2.467
C -1.341 1.689 -0.868
H -0.775 -2.948 1.890
N 1.155 -0.660 -0.842
H -2.232 1.062 -0.814

Structure: CC(C)(C)/C=N/C(=O)Cc1ccncc1

32
C11H19NO
H -1.347 -1.617 -2.815
H -1.425 0.836 0.014
H -1.464 -1.473 -1.062
H -3.120 0.085 -3.153
N 0.869 1.825 0.757
C -0.841 1.185 -0.845
H -1.086 2.247 -0.948
H 1.340 1.787 2.715
H 2.238 -2.153 4.250
H 1.438 -2.801 2.806
C 0.611 1.117 -0.432
H -3.311 0.235 -1.404
H 3.122 -0.241 2.896
C 1.115 -0.286 2.025
H 0.659 -0.797 1.177
H -3.012 1.672 -2.388
C 0.598 -0.862 3.365
H -0.753 2.039 -3.452
H 3.041 -1.354 1.515
C 2.486 -0.939 2.352
C -0.968 -1.072 -1.949
C -0.551 0.973 -3.338
C -1.259 0.420 -2.103
H 0.750 -0.143 4.172
H 0.525 0.830 -3.273
H 0.100 -1.259 -1.867
C 1.748 -1.891 3.316
C -2.765 0.616 -2.269
C 1.102 1.190 1.834
H -0.426 -1.224 3.396
O 1.501 0.589 -1.058
H -0.915 0.466 -4.233

Structure: CC(C)(C)CC(=O)/N=C\C1CCC1

24
C8H13NO2
C 0.066 -0.119 -1.324
H -1.056 -1.755 -2.170
H -1.938 -0.862 -0.925
O 1.528 -0.640 1.461
N -0.696 -0.512 1.969
H -1.354 1.273 -2.199
C -0.878 -0.067 3.144
C 1.434 -0.696 -1.677
H 1.792 -1.379 -0.909
H 0.338 1.680 -2.509
H -0.808 1.196 0.153
C 0.010 0.925 3.827
H -0.659 -1.985 -0.467
H -1.741 -0.396 3.715
H 0.939 1.418 -0.078
H -0.422 0.345 -3.377
C 0.441 -0.176 1.203
O -0.218 1.294 4.953
C 0.140 0.678 -0.002
H 1.373 -1.237 -2.622
C -0.370 0.855 -2.415
H 0.864 1.306 3.248
H 2.173 0.099 -1.789
C -0.958 -1.246 -1.210

Structure: CC(C)(C)CC(=O)/N=C\C=O

25
C8H14FNO
H 1.898 0.232 3.451
C 1.474 1.117 2.979
C 0.311 0.453 -0.758
C 1.261 0.069 0.348
H -1.135 -2.491 -1.872
H -2.579 -1.340 -0.104
H 0.319 -1.694 -2.472
H -1.166 -1.231 0.949
C -0.838 -0.507 -1.075
H 3.064 2.281 2.009
H -2.090 0.225 0.540
H 0.443 0.907 2.699
C -0.305 -1.844 -1.588
H -0.084 1.442 -0.500
C -1.679 0.145 -2.172
H 0.286 -2.351 -0.830
O 1.290 -0.991 0.930
C -1.716 -0.727 0.157
N 2.212 1.084 0.612
H 0.927 0.616 -1.648
H -2.085 1.102 -1.840
F 1.483 2.152 3.896
C 2.307 1.529 1.798
H -2.514 -0.501 -2.442
H -1.083 0.321 -3.069

Structure: CC(C)(C)CC(=O)/N=C\CF

26
C8H12F3NO2
H 0.865 -1.534 3.228
O -0.740 -1.361 -1.875
F -1.512 3.279 -1.393
H -0.154 0.513 -3.556
O -0.341 2.460 -3.112
H 1.676 -0.203 -0.093
H -1.602 -2.047 0.470
C -0.203 1.173 -2.696
H 2.027 -0.591 2.290
C 1.298 -1.401 2.236
C -0.488 0.218 1.612
C -0.812 -2.225 1.199
C 0.203 -1.086 1.219
C -0.463 3.456 -2.175
F 0.619 3.564 -1.424
H -0.886 0.131 2.623
H -1.316 0.454 0.944
C -0.057 -0.575 -1.263
C 0.889 -0.955 -0.161
H 0.208 1.057 1.586
H -0.332 -3.172 0.948
H 1.330 -1.917 -0.425
H -1.272 -2.326 2.183
H 1.825 -2.319 1.971
F -0.621 4.578 -2.850
N -0.140 0.831 -1.488

Structure: CC(C)(C)CC(=O)/N=C/OC(F)(F)F

26
C8H12F3NO2
F -0.689 4.665 1.772
H -0.011 0.429 -1.061
H -0.976 -1.421 -2.326
C -1.131 3.869 0.805
F -2.403 3.611 1.004
O -0.463 2.686 0.783
H -0.717 -3.093 -1.824
H -1.060 -1.291 1.417
N 1.617 1.740 0.529
H 1.580 -0.281 -1.140
H 1.955 -2.672 -0.367
H 1.293 3.761 0.418
C 1.050 0.452 0.754
H 0.632 -2.144 -2.453
C -0.270 -2.099 -1.842
C 0.901 2.762 0.563
C 1.031 -2.623 0.212
O 0.984 0.002 1.867
H 0.594 -3.623 0.226
C -1.247 -1.587 0.388
C 0.049 -1.638 -0.420
H -1.720 -2.570 0.392
H 1.274 -2.340 1.233
F -0.997 4.528 -0.345
H -1.950 -0.880 -0.055
C 0.672 -0.243 -0.530

Structure: CC(C)(C)CC(=O)/N=C\OC(F)(F)F